Calculated effects of one substituent (isolated molecules)

**Length of the C-N bond**

| substituent | molecule | length of the C-N bond (Å) |
| --- | --- | --- |
| 4-methoxyphenyl | COc1ccc(N(O)C(=O)O)cc1 | 1.348 |
| vinyl | C=CN(O)C(=O)O | 1.349 |
| H | O=C(O)NO | 1.363 |
| mercapto | O=C(O)N(O)S | 1.368 |
| dihydroxyboryl | O=C(O)N(O)B(O)O | 1.379 |
| trifluoromethoxy | O=C(O)N(O)OC(F)(F)F | 1.438 |

**Length of the C=O bond**

| substituent | molecule | length of the C=O bond (Å) |
| --- | --- | --- |
| nitro | O=C(Cc1ccccc1)NC[N+](=O)[O-] | 1.212 |
| bromo | O=C(Cc1ccccc1)NCBr | 1.212 |
| chloro | O=C(Cc1ccccc1)NCCl | 1.213 |
| acetoxy | CC(=O)OCNC(=O)Cc1ccccc1 | 1.213 |
| methylsulfonyl | CS(=O)(=O)CNC(=O)Cc1ccccc1 | 1.216 |
| vinyl | C=CCNC(=O)Cc1ccccc1 | 1.218 |
| acetamido | CC(=O)NCNC(=O)Cc1ccccc1 | 1.218 |
| dimethylamino | CN(C)CNC(=O)Cc1ccccc1 | 1.219 |
| methylthio | CSCNC(=O)Cc1ccccc1 | 1.219 |
| mercapto | O=C(Cc1ccccc1)NCS | 1.219 |
| tert-butyl | CC(C)(C)CNC(=O)Cc1ccccc1 | 1.219 |
| ethynyl | C#CCNC(=O)Cc1ccccc1 | 1.219 |
| benzyl | O=C(Cc1ccccc1)NCCc1ccccc1 | 1.219 |
| methyl | CCNC(=O)Cc1ccccc1 | 1.220 |
| cyclopropyl | O=C(Cc1ccccc1)NCC1CC1 | 1.220 |
| isopropyl | CC(C)CNC(=O)Cc1ccccc1 | 1.220 |
| phenyl | O=C(Cc1ccccc1)NCc1ccccc1 | 1.220 |
| amino | NCNC(=O)Cc1ccccc1 | 1.221 |
| hydroxy | O=C(Cc1ccccc1)NCO | 1.223 |
| carboxy | O=C(O)CNC(=O)Cc1ccccc1 | 1.231 |